**Calculated bond strengths of CS(=O)(=O)C1CCC(c2ccco2)C1=O (isolated molecules, 298.15 K, ±3 kJ/mol)**

bond: radicals formed | bond dissociation enthalpy (kJ/mol)
C-S: methyl radical, [CH3] + O=C1C(c2ccco2)CCC1[S](=O)=O | 310
C-S: C[S](=O)=O + O=C1[CH]CCC1c1ccco1 | 265
C-C: CS(=O)(=O)C1CC[CH]C1=O + [c]1ccco1 | 424
C-H: [CH2]S(=O)(=O)C1CCC(c2ccco2)C1=O + hydrogen atom, [H] | 439
C-H: CS(=O)(=O)[C]1CCC(c2ccco2)C1=O + hydrogen atom, [H] | 393
C-H: CS(=O)(=O)C1[CH]CC(c2ccco2)C1=O + hydrogen atom, [H] | 410
C-H: CS(=O)(=O)C1C[CH]C(c2ccco2)C1=O + hydrogen atom, [H] | 418
C-H: CS(=O)(=O)C1CC[C](c2ccco2)C1=O + hydrogen atom, [H] | 310
C-H: CS(=O)(=O)C1CCC(c2[c]cco2)C1=O + hydrogen atom, [H] | 503
C-H: CS(=O)(=O)C1CCC(c2c[c]co2)C1=O + hydrogen atom, [H] | 502
C-H: CS(=O)(=O)C1CCC(c2cc[c]o2)C1=O + hydrogen atom, [H] | 502